Computed bonds broken and formed (isolated molecules, 298.15 K, bond dissociation enthalpies in kJ/mol, machine-learned potential, ±2 kJ/mol)

CNc1cn[nH]n1 + ClCl (chlorine) -> Cl (hydrogen chloride) + ClCNc1cn[nH]n1: ΔH -133 kJ/mol
  broken: H-C in CNc1cn[nH]n1 388, Cl-Cl in ClCl (chlorine) 242
  formed: H-Cl in Cl (hydrogen chloride) 431, C-Cl in ClCNc1cn[nH]n1 332

CNc1cnc[nH]1 + OO (hydrogen peroxide) -> Oc1cnc[nH]1 + CNO: ΔH -96 kJ/mol
  broken: C-N in CNc1cnc[nH]1 439, O-O in OO (hydrogen peroxide) 210
  formed: C-O in Oc1cnc[nH]1 481, N-O in CNO 264

CNc1cnccn1 + Br (hydrogen bromide) -> Brc1cnccn1 + CN (methylamine): ΔH 53 kJ/mol
  broken: C-N in CNc1cnccn1 426, Br-H in Br (hydrogen bromide) 365
  formed: C-Br in Brc1cnccn1 322, N-H in CN (methylamine) 416